## Bonds broken and formed, computed (isolated molecules, 298.15 K, bond dissociation enthalpies in kcal/mol, from a machine-learned potential, ±0.5 kcal/mol)

CC(O)CCN + ClCl -> NCCC(O)Cl + CCl: ΔH -24.3 kcal/mol
  broken: C-C in CC(O)CCN 85.4, Cl-Cl in ClCl 57.8
  formed: C-Cl in NCCC(O)Cl 83.9, C-Cl in CCl 83.6